Relaxed molecules, calculated positions (Å). Atoms in the order of the SMILES, hydrogens last

CO[C@@](C)(O)CCl:

atom x y z
C1 -0.741 -1.861 0.406
O2 -0.318 -0.604 0.905
C3 -0.025 0.363 -0.074
C4 1.089 -0.071 -1.007
O5 -1.138 0.640 -0.878
C6 0.413 1.595 0.708
Cl7 -0.939 2.287 1.643
H8 -1.159 -2.397 1.253
H9 -1.505 -1.744 -0.361
H10 0.096 -2.433 0.003
H11 0.758 -0.913 -1.611
H12 1.965 -0.365 -0.433
H13 1.350 0.743 -1.680
H14 -1.795 1.062 -0.313
H15 0.753 2.368 0.026
H16 1.193 1.331 1.414

COc1cccc(CC(=O)O)c1:

atom x y z
C1 -2.623 -1.367 1.265
O2 -1.352 -1.967 1.424
C3 -0.279 -1.261 0.983
C4 0.964 -1.876 1.158
C5 2.111 -1.230 0.737
C6 2.040 0.030 0.140
C7 0.807 0.640 -0.029
C8 0.701 2.003 -0.674
C9 -0.114 1.913 -1.937
O10 -1.314 1.987 -1.994
O11 0.655 1.694 -3.021
C12 -0.361 -0.008 0.391
H13 -3.339 -2.068 1.680
H14 -2.850 -1.192 0.212
H15 -2.682 -0.422 1.808
H16 1.001 -2.851 1.620
H17 3.071 -1.709 0.871
H18 2.940 0.528 -0.190
H19 1.692 2.384 -0.903
H20 0.191 2.697 -0.009
H21 0.050 1.597 -3.767
H22 -1.311 0.480 0.235

Double bond: C9=O10
Aromatic bonds: C3:C4, C3:C12, C4:C5, C5:C6, C6:C7, C7:C12

CS[C@@H]1O[C@H]1[Si](C)(C)C:

atom x y z
C1 -3.917 -1.580 0.376
S2 -2.676 -0.887 1.486
C3 -1.422 -0.533 0.289
O4 -0.587 -1.596 -0.138
C5 -0.016 -0.556 0.714
Si6 1.308 0.510 -0.083
C7 2.835 -0.541 -0.274
C8 0.689 1.076 -1.747
C9 1.638 1.960 1.045
H10 -3.539 -2.479 -0.102
H11 -4.783 -1.831 0.983
H12 -4.212 -0.850 -0.375
H13 -1.735 0.130 -0.512
H14 0.131 -0.912 1.733
H15 3.645 0.021 -0.741
H16 2.625 -1.411 -0.897
H17 3.191 -0.899 0.692
H18 -0.149 1.767 -1.654
H19 1.482 1.589 -2.293
H20 0.365 0.224 -2.347
H21 1.976 1.626 2.027
H22 0.740 2.563 1.187
H23 2.413 2.606 0.631

Cc1ccc(/C=C/C=C/C=C\S(C)(=O)=O)cc1:

atom x y z
C1 3.770 2.608 -4.648
C2 2.707 2.274 -3.642
C3 1.661 3.151 -3.374
C4 0.674 2.824 -2.451
C5 0.700 1.608 -1.764
C6 -0.360 1.316 -0.806
C7 -0.495 0.203 -0.058
C8 -1.589 0.019 0.860
C9 -1.750 -1.082 1.627
C10 -2.875 -1.195 2.525
C11 -3.177 -2.190 3.380
S12 -2.255 -3.662 3.618
C13 -1.158 -3.248 4.942
O14 -1.447 -3.934 2.465
O15 -3.172 -4.650 4.105
C16 1.756 0.726 -2.035
C17 2.736 1.056 -2.954
H18 4.765 2.451 -4.233
H19 3.695 3.645 -4.969
H20 3.680 1.975 -5.532
H21 1.616 4.102 -3.891
H22 -0.130 3.522 -2.257
H23 -1.113 2.092 -0.696
H24 0.226 -0.603 -0.130
H25 -2.319 0.820 0.924
H26 -1.046 -1.898 1.569
H27 -3.565 -0.357 2.509
H28 -4.058 -2.148 4.004
H29 -0.502 -2.445 4.619
H30 -1.742 -2.961 5.811
H31 -0.588 -4.152 5.150
H32 1.811 -0.225 -1.523
H33 3.542 0.359 -3.145

Double bonds: C6=C7, C8=C9, C10=C11, S12=O14, S12=O15
Aromatic bonds: C2:C3, C2:C17, C3:C4, C4:C5, C5:C16, C16:C17

CC(=O)C/C=C/C=C\S(C)(=O)=O:

atom x y z
C1 3.045 3.330 -0.314
C2 2.351 2.272 0.502
O3 2.946 1.557 1.275
C4 0.846 2.166 0.310
C5 0.241 1.020 1.045
C6 -0.551 0.105 0.469
C7 -1.107 -0.984 1.250
C8 -1.887 -1.999 0.845
S9 -2.467 -2.288 -0.785
C10 -1.306 -3.462 -1.415
O11 -2.351 -1.098 -1.577
O12 -3.733 -2.948 -0.663
H13 2.598 4.305 -0.119
H14 2.914 3.123 -1.376
H15 4.102 3.351 -0.070
H16 0.420 3.114 0.660
H17 0.624 2.113 -0.757
H18 0.479 0.938 2.099
H19 -0.795 0.164 -0.581
H20 -0.850 -0.973 2.305
H21 -2.235 -2.749 1.542
H22 -1.654 -3.722 -2.411
H23 -1.304 -4.338 -0.774
H24 -0.323 -3.000 -1.458

Double bonds: C2=O3, C5=C6, C7=C8, S9=O11, S9=O12

CSC(=O)CC(=O)OC(C)=O:

atom x y z
C1 0.815 -0.700 3.313
S2 1.426 0.697 2.361
C3 0.708 0.294 0.810
O4 0.003 -0.673 0.635
C5 1.081 1.272 -0.290
C6 -0.123 1.813 -1.024
O7 -0.371 2.975 -1.119
O8 -1.030 0.897 -1.510
C9 -0.620 -0.297 -2.063
C10 -1.748 -1.271 -2.073
O11 0.481 -0.464 -2.501
H12 1.192 -0.576 4.324
H13 1.183 -1.627 2.885
H14 -0.270 -0.699 3.313
H15 1.710 0.733 -0.998
H16 1.623 2.126 0.109
H17 -1.484 -2.125 -2.684
H18 -2.650 -0.792 -2.444
H19 -1.926 -1.585 -1.046

Double bonds: C3=O4, C6=O7, C9=O11

C=C[C@@H](C#CC)C[C@H](C=C)[N+](=O)[O-]:

atom x y z
C1 -1.710 1.958 -2.243
C2 -1.451 0.675 -2.010
C3 -0.440 0.147 -1.024
C4 0.312 1.203 -0.344
C5 0.922 2.057 0.253
C6 1.658 3.097 0.965
C7 -1.145 -0.763 -0.005
C8 -0.150 -1.427 0.942
C9 0.768 -2.385 0.255
C10 2.084 -2.194 0.197
N11 -0.951 -2.174 1.981
O12 -0.909 -1.762 3.128
O13 -1.605 -3.132 1.596
H14 -1.178 2.740 -1.719
H15 -2.455 2.248 -2.968
H16 -1.996 -0.092 -2.548
H17 0.273 -0.471 -1.578
H18 1.308 4.085 0.671
H19 1.522 2.997 2.041
H20 2.723 3.035 0.749
H21 -1.851 -0.166 0.575
H22 -1.705 -1.535 -0.532
H23 0.405 -0.681 1.502
H24 0.301 -3.239 -0.221
H25 2.548 -1.340 0.671
H26 2.725 -2.882 -0.334

Double bonds: C1=C2, C9=C10, N11=O12
Triple bond: C4#C5

C=CCCC(=O)C(=O)CC(N)=O:

atom x y z
C1 0.622 2.747 3.234
C2 0.584 2.214 2.013
C3 1.400 1.033 1.590
C4 0.544 -0.182 1.252
C5 -0.264 -0.015 0.001
O6 -0.199 0.931 -0.753
C7 -1.267 -1.126 -0.322
O8 -1.819 -1.737 0.561
C9 -1.537 -1.346 -1.790
C10 -0.230 -1.733 -2.454
N11 -0.253 -1.800 -3.805
O12 0.762 -1.988 -1.795
H13 1.274 2.348 4.001
H14 0.007 3.596 3.497
H15 -0.077 2.639 1.266
H16 1.995 1.293 0.712
H17 2.092 0.766 2.390
H18 1.163 -1.070 1.086
H19 -0.139 -0.439 2.063
H20 -2.268 -2.144 -1.900
H21 -1.927 -0.430 -2.232
H22 0.597 -2.034 -4.285
H23 -1.057 -1.524 -4.332

Double bonds: C1=C2, C5=O6, C7=O8, C10=O12